Heats of reaction (computed, gas phase, 298.15 K, ±2 to 4 kJ/mol)

reaction	type	reaction enthalpy (kJ/mol)
N=C(CCl)OCN + [H][H] (hydrogen) → NCOC(N)CCl	hydrogenation of the C=N bond	-42.5
N=C(CCl)OCN + C (methane) → CC(=N)OCN + CCl (chloromethane)	exchange of groups with methane	8.7
N=C(CCl)OCN + ClCl (chlorine) → N=C(OCN)C(Cl)Cl + Cl (hydrogen chloride)	chlorination of a saturated carbon	-97.6
N=C(CCl)OCN + ClCl (chlorine) → N=C(CCl)OC(N)Cl + Cl (hydrogen chloride)	chlorination of a saturated carbon	-120.6
N=C(CCl)OCN + O (water) → N=C(CO)OCN + Cl (hydrogen chloride)	exchange of chlorine for hydroxyl	20.4
N=C(CCl)OCN + C (methane) → CCCl (chloroethane) + N=COCN	exchange of groups with methane	31.0
N=C(CF)OCOC(F)(F)F + [H][H] (hydrogen) → NC(CF)OCOC(F)(F)F	hydrogenation of the C=N bond	-93.7
N=C(CF)OCOC(F)(F)F + ClCl (chlorine) → N=C(CF)OC(Cl)OC(F)(F)F + Cl (hydrogen chloride)	chlorination of a saturated carbon	-131.0
N=C(CF)OCOC(F)(F)F + C (methane) → CC(=N)OCOC(F)(F)F + CF (fluoromethane)	exchange of groups with methane	-5.8
N=C(CF)OCOC(F)(F)F + ClCl (chlorine) → N=C(OCOC(F)(F)F)C(F)Cl + Cl (hydrogen chloride)	chlorination of a saturated carbon	-129.1
N=C(CF)OCOC(F)(F)F + C (methane) → CCF + N=COCOC(F)(F)F	exchange of groups with methane	5.9
N=C(CF)OCc1ccccc1 + ClCl (chlorine) → N=C(OCc1ccccc1)C(F)Cl + Cl (hydrogen chloride)	chlorination of a saturated carbon	-114.6
N=C(CF)OCc1ccccc1 + ClCl (chlorine) → N=C(CF)OCc1cccc(Cl)c1 + Cl (hydrogen chloride)	chlorination of the aromatic ring	-122.8
N=C(CF)OCc1ccccc1 + ClCl (chlorine) → N=C(CF)OCc1ccc(Cl)cc1 + Cl (hydrogen chloride)	chlorination of the aromatic ring	-123.3
N=C(CF)OCc1ccccc1 + [H][H] (hydrogen) → NC(CF)OCc1ccccc1	hydrogenation of the C=N bond	-55.3
N=C(CF)OCc1ccccc1 + C (methane) → CCF + N=COCc1ccccc1	exchange of groups with methane	24.5
N=C(CF)OCc1ccccc1 + ClCl (chlorine) → N=C(CF)OC(Cl)c1ccccc1 + Cl (hydrogen chloride)	chlorination of a saturated carbon	-123.8
N=C(CF)OCc1ccccc1 + O[N+](=O)[O-] (nitric acid) → N=C(CF)OCc1ccc([N+](=O)[O-])cc1 + O (water)	nitration of the aromatic ring with nitric acid	-127.3
N=C(CF)OCc1ccccc1 + O[N+](=O)[O-] (nitric acid) → N=C(CF)OCc1ccccc1[N+](=O)[O-] + O (water)	nitration of the aromatic ring with nitric acid	-117.5
N=C(C[N+](=O)[O-])OCc1ccc(N)cc1 + ClCl (chlorine) → N=C(OCc1ccc(N)cc1)C(Cl)[N+](=O)[O-] + Cl (hydrogen chloride)	chlorination of a saturated carbon	-95.6
N=C(C[N+](=O)[O-])OCc1ccc(N)cc1 + ClCl (chlorine) → N=C(C[N+](=O)[O-])OC(Cl)c1ccc(N)cc1 + Cl (hydrogen chloride)	chlorination of a saturated carbon	-119.2
N=C(C[N+](=O)[O-])OCc1ccc(N)cc1 + [H][H] (hydrogen) → Nc1ccc(COC(N)C[N+](=O)[O-])cc1	hydrogenation of the C=N bond	-75.0
N=C(C[N+](=O)[O-])OCc1ccc(N)cc1 + ClCl (chlorine) → N=C(C[N+](=O)[O-])OCc1ccc(N)cc1Cl + Cl (hydrogen chloride)	chlorination of the aromatic ring	-123.4
N=C(C[N+](=O)[O-])OCc1ccc(N)cc1 + O[N+](=O)[O-] (nitric acid) → N=C(C[N+](=O)[O-])OCc1ccc(N)c([N+](=O)[O-])c1 + O (water)	nitration of the aromatic ring with nitric acid	-134.3
N=C(C[N+](=O)[O-])OCc1ccc(N)cc1 + O[N+](=O)[O-] (nitric acid) → N=C(C[N+](=O)[O-])OCc1ccc(N)cc1[N+](=O)[O-] + O (water)	nitration of the aromatic ring with nitric acid	-119.0
N=C(C[N+](=O)[O-])OCc1ccc(N)cc1 + C (methane) → CC(=N)OCc1ccc(N)cc1 + C[N+](=O)[O-] (nitromethane)	exchange of groups with methane	0.0
N=C(C[N+](=O)[O-])OCc1ccc(N)cc1 + C (methane) → CC[N+](=O)[O-] + N=COCc1ccc(N)cc1	exchange of groups with methane	16.2
N=C(C[N+](=O)[O-])OCc1cccs1 + O[N+](=O)[O-] (nitric acid) → N=C(C[N+](=O)[O-])OCc1sccc1[N+](=O)[O-] + O (water)	nitration of the aromatic ring with nitric acid	-114.9
N=C(C[N+](=O)[O-])OCc1cccs1 + ClCl (chlorine) → N=C(C[N+](=O)[O-])OC(Cl)c1cccs1 + Cl (hydrogen chloride)	chlorination of a saturated carbon	-113.7
N=C(C[N+](=O)[O-])OCc1cccs1 + C (methane) → CC[N+](=O)[O-] + N=COCc1cccs1	exchange of groups with methane	14.9
N=C(C[N+](=O)[O-])OCc1cccs1 + ClCl (chlorine) → N=C(C[N+](=O)[O-])OCc1ccc(Cl)s1 + Cl (hydrogen chloride)	chlorination of the aromatic ring	-105.7
N=C(C[N+](=O)[O-])OCc1cccs1 + ClCl (chlorine) → N=C(OCc1cccs1)C(Cl)[N+](=O)[O-] + Cl (hydrogen chloride)	chlorination of a saturated carbon	-93.7
N=C(C[N+](=O)[O-])OCc1cccs1 + ClCl (chlorine) → N=C(C[N+](=O)[O-])OCc1cc(Cl)cs1 + Cl (hydrogen chloride)	chlorination of the aromatic ring	-102.8
N=C(C[N+](=O)[O-])OCc1cccs1 + 3 [H][H] (hydrogen) → N=C(CN)OCc1cccs1 + 2 O (water)	reduction of the nitro group with hydrogen	-451.5
N=C(C[N+](=O)[O-])OCc1cccs1 + C (methane) → CC(=N)OCc1cccs1 + C[N+](=O)[O-] (nitromethane)	exchange of groups with methane	-2.3
N=C(C[SiH3])OCB(O)O + C (methane) → CC(=N)OCB(O)O + C[SiH3]	exchange of groups with methane	3.4
N=C(C[SiH3])OCB(O)O + ClCl (chlorine) → N=C(OCB(O)O)C([SiH3])Cl + Cl (hydrogen chloride)	chlorination of a saturated carbon	-101.9
N=C(C[SiH3])OCB(O)O + C (methane) → CC[SiH3] + N=COCB(O)O	exchange of groups with methane	46.2
N=C(C[SiH3])OCB(O)O + [H][H] (hydrogen) → NC(C[SiH3])OCB(O)O	hydrogenation of the C=N bond	-50.3
N=C(C[SiH3])OCB(O)O + ClCl (chlorine) → N=C(C[SiH3])OC(Cl)B(O)O + Cl (hydrogen chloride)	chlorination of a saturated carbon	-115.0
N=C(C[SiH3])OCO → N=C(C[SiH3])OC=O + [H][H] (hydrogen)	loss of hydrogen from the alcohol	62.6
N=C(C[SiH3])OCO + C (methane) → CC(=N)OCO + C[SiH3]	exchange of groups with methane	3.2
N=C(C[SiH3])OCO + [H][H] (hydrogen) → NC(C[SiH3])OCO	hydrogenation of the C=N bond	-46.9
N=C(C[SiH3])OCO + ClCl (chlorine) → N=C(C[SiH3])OC(O)Cl + Cl (hydrogen chloride)	chlorination of a saturated carbon	-129.8
N=C(C[SiH3])OCO + C (methane) → CC[SiH3] + N=COCO	exchange of groups with methane	43.0
N=C(C[SiH3])OCO + ClCl (chlorine) → N=C(OCO)C([SiH3])Cl + Cl (hydrogen chloride)	chlorination of a saturated carbon	-107.8
N=C(Cc1ccc(C(F)(F)F)cc1)OCBr + ClCl (chlorine) → N=C(Cc1ccc(C(F)(F)F)cc1Cl)OCBr + Cl (hydrogen chloride)	chlorination of the aromatic ring	-119.8
N=C(Cc1ccc(C(F)(F)F)cc1)OCBr + ClCl (chlorine) → N=C(Cc1ccc(C(F)(F)F)c(Cl)c1)OCBr + Cl (hydrogen chloride)	chlorination of the aromatic ring	-103.8
N=C(Cc1ccc(C(F)(F)F)cc1)OCBr + O[N+](=O)[O-] (nitric acid) → N=C(Cc1ccc(C(F)(F)F)cc1[N+](=O)[O-])OCBr + O (water)	nitration of the aromatic ring with nitric acid	-100.0
N=C(Cc1ccc(C(F)(F)F)cc1)OCBr + ClCl (chlorine) → N=C(Cc1ccc(C(F)(F)F)cc1)OC(Cl)Br + Cl (hydrogen chloride)	chlorination of a saturated carbon	-106.3
N=C(Cc1ccc(C(F)(F)F)cc1)OCBr + [H][H] (hydrogen) → NC(Cc1ccc(C(F)(F)F)cc1)OCBr	hydrogenation of the C=N bond	-73.2
N=C(Cc1ccc(C(F)(F)F)cc1)OCBr + C (methane) → CC(=N)OCBr + Cc1ccc(C(F)(F)F)cc1	exchange of groups with methane	15.1
N=C(Cc1ccc(C(F)(F)F)cc1)OCBr + O[N+](=O)[O-] (nitric acid) → N=C(Cc1ccc(C(F)(F)F)c([N+](=O)[O-])c1)OCBr + O (water)	nitration of the aromatic ring with nitric acid	-80.0
N=C(Cc1ccc(C(F)(F)F)cc1)OCBr + ClCl (chlorine) → N=C(OCBr)C(Cl)c1ccc(C(F)(F)F)cc1 + Cl (hydrogen chloride)	chlorination of a saturated carbon	-107.4
N=C(Cc1ccc(C(F)(F)F)cc1)OCS + ClCl (chlorine) → N=C(Cc1ccc(C(F)(F)F)c(Cl)c1)OCS + Cl (hydrogen chloride)	chlorination of the aromatic ring	-103.4
N=C(Cc1ccc(C(F)(F)F)cc1)OCS + O[N+](=O)[O-] (nitric acid) → N=C(Cc1ccc(C(F)(F)F)cc1[N+](=O)[O-])OCS + O (water)	nitration of the aromatic ring with nitric acid	-107.0
N=C(Cc1ccc(C(F)(F)F)cc1)OCS + ClCl (chlorine) → N=C(OCS)C(Cl)c1ccc(C(F)(F)F)cc1 + Cl (hydrogen chloride)	chlorination of a saturated carbon	-100.3
N=C(Cc1ccc(C(F)(F)F)cc1)OCS + C (methane) → CC(=N)OCS + Cc1ccc(C(F)(F)F)cc1	exchange of groups with methane	9.0
N=C(Cc1ccc(C(F)(F)F)cc1)OCS + O[N+](=O)[O-] (nitric acid) → N=C(Cc1ccc(C(F)(F)F)c([N+](=O)[O-])c1)OCS + O (water)	nitration of the aromatic ring with nitric acid	-88.9
N=C(Cc1ccc(C(F)(F)F)cc1)OCS + ClCl (chlorine) → N=C(Cc1ccc(C(F)(F)F)cc1Cl)OCS + Cl (hydrogen chloride)	chlorination of the aromatic ring	-119.4
N=C(Cc1ccc(C(F)(F)F)cc1)OCS + C (methane) → CCc1ccc(C(F)(F)F)cc1 + N=COCS	exchange of groups with methane	35.7
N=C(Cc1ccc(C(F)(F)F)cc1)OCS + ClCl (chlorine) → N=C(Cc1ccc(C(F)(F)F)cc1)OC(S)Cl + Cl (hydrogen chloride)	chlorination of a saturated carbon	-106.7
N=C(Cc1ccc(Cl)cc1)OCN + ClCl (chlorine) → N=C(Cc1ccc(Cl)cc1Cl)OCN + Cl (hydrogen chloride)	chlorination of the aromatic ring	-127.6
N=C(Cc1ccc(Cl)cc1)OCN + O[N+](=O)[O-] (nitric acid) → N=C(Cc1ccc(Cl)cc1[N+](=O)[O-])OCN + O (water)	nitration of the aromatic ring with nitric acid	-108.3
N=C(Cc1ccc(Cl)cc1)OCN + ClCl (chlorine) → N=C(Cc1ccc(Cl)c(Cl)c1)OCN + Cl (hydrogen chloride)	chlorination of the aromatic ring	-119.5
N=C(Cc1ccc(Cl)cc1)OCN + ClCl (chlorine) → N=C(OCN)C(Cl)c1ccc(Cl)cc1 + Cl (hydrogen chloride)	chlorination of a saturated carbon	-112.0
N=C(Cc1ccc(Cl)cc1)OCN + [H][H] (hydrogen) → NCOC(N)Cc1ccc(Cl)cc1	hydrogenation of the C=N bond	-55.8
N=C(Cc1ccc(Cl)cc1)OCN + ClCl (chlorine) → N=C(Cc1ccc(Cl)cc1)OC(N)Cl + Cl (hydrogen chloride)	chlorination of a saturated carbon	-129.9
N=C(Cc1ccc(Cl)cc1)OCN + C (methane) → CC(=N)OCN + Cc1ccc(Cl)cc1	exchange of groups with methane	4.7
N=C(Cc1ccc(Cl)cc1)OCN + C (methane) → CCc1ccc(Cl)cc1 + N=COCN	exchange of groups with methane	35.5
N=C(Cc1ccc(Cl)cc1)OCO + O[N+](=O)[O-] (nitric acid) → N=C(Cc1ccc(Cl)c([N+](=O)[O-])c1)OCO + O (water)	nitration of the aromatic ring with nitric acid	-93.6
N=C(Cc1ccc(Cl)cc1)OCO + C (methane) → CCc1ccc(Cl)cc1 + N=COCO	exchange of groups with methane	37.9
N=C(Cc1ccc(Cl)cc1)OCO + [H][H] (hydrogen) → NC(Cc1ccc(Cl)cc1)OCO	hydrogenation of the C=N bond	-50.5
N=C(Cc1ccc(Cl)cc1)OCO → N=C(Cc1ccc(Cl)cc1)OC=O + [H][H] (hydrogen)	loss of hydrogen from the alcohol	62.0
N=C(Cc1ccc(Cl)cc1)OCO + C (methane) → CC(=N)OCO + Cc1ccc(Cl)cc1	exchange of groups with methane	10.8
N=C(Cc1ccc(Cl)cc1)OCO + ClCl (chlorine) → N=C(Cc1ccc(Cl)cc1Cl)OCO + Cl (hydrogen chloride)	chlorination of the aromatic ring	-120.1
N=C(Cc1ccc(Cl)cc1)OCO + ClCl (chlorine) → N=C(Cc1ccc(Cl)c(Cl)c1)OCO + Cl (hydrogen chloride)	chlorination of the aromatic ring	-112.6
N=C(Cc1ccc(Cl)cc1)OCO + O[N+](=O)[O-] (nitric acid) → N=C(Cc1ccc(Cl)cc1[N+](=O)[O-])OCO + O (water)	nitration of the aromatic ring with nitric acid	-106.8
N=C(Cc1ccc([N+](=O)[O-])cc1)OCCF + ClCl (chlorine) → N=C(Cc1ccc([N+](=O)[O-])cc1)OC(Cl)CF + Cl (hydrogen chloride)	chlorination of a saturated carbon	-125.5
N=C(Cc1ccc([N+](=O)[O-])cc1)OCCF + C (methane) → CC(=N)OCCF + Cc1ccc([N+](=O)[O-])cc1	exchange of groups with methane	7.1
N=C(Cc1ccc([N+](=O)[O-])cc1)OCCF + ClCl (chlorine) → N=C(Cc1ccc([N+](=O)[O-])cc1Cl)OCCF + Cl (hydrogen chloride)	chlorination of the aromatic ring	-118.1
N=C(Cc1ccc([N+](=O)[O-])cc1)OCCF + ClCl (chlorine) → N=C(Cc1ccc([N+](=O)[O-])c(Cl)c1)OCCF + Cl (hydrogen chloride)	chlorination of the aromatic ring	-90.8
N=C(Cc1ccc([N+](=O)[O-])cc1)OCCF + ClCl (chlorine) → N=C(OCCF)C(Cl)c1ccc([N+](=O)[O-])cc1 + Cl (hydrogen chloride)	chlorination of a saturated carbon	-109.7
N=C(Cc1ccc([N+](=O)[O-])cc1)OCCF + O[N+](=O)[O-] (nitric acid) → N=C(Cc1ccc([N+](=O)[O-])cc1[N+](=O)[O-])OCCF + O (water)	nitration of the aromatic ring with nitric acid	-102.7
N=C(Cc1ccc([N+](=O)[O-])cc1)OCCF + O[N+](=O)[O-] (nitric acid) → N=C(Cc1ccc([N+](=O)[O-])c([N+](=O)[O-])c1)OCCF + O (water)	nitration of the aromatic ring with nitric acid	-77.4
N=C(Cc1ccc([N+](=O)[O-])cc1)OCCF + C (methane) → CCOC(=N)Cc1ccc([N+](=O)[O-])cc1 + CF (fluoromethane)	exchange of groups with methane	17.7